A relaxed molecule, computed positions (bohr). Atoms in the order of the SMILES, hydrogens last

Positions:
C1 -7.209 1.306 -6.218
O2 -6.636 -0.833 -4.716
C3 -4.706 -0.615 -3.056
C4 -4.198 -2.769 -1.605
C5 -2.263 -2.739 0.135
C6 -0.783 -0.567 0.472
C7 1.271 -0.631 2.368
O8 1.660 -2.484 3.672
C9 2.900 1.710 2.721
C10 5.105 1.038 4.378
O11 5.383 1.781 6.520
C12 7.079 -0.689 3.145
N13 8.836 -1.518 4.778
O14 6.992 -1.152 0.896
C15 -1.307 1.562 -0.977
C16 -3.260 1.561 -2.740
H17 -7.765 2.908 -5.047
H18 -5.604 1.835 -7.399
H19 -8.782 0.749 -7.410
H20 -5.350 -4.430 -1.891
H21 -1.848 -4.385 1.269
H22 1.803 3.197 3.630
H23 3.585 2.367 0.894
H24 8.719 -1.003 6.600
H25 10.197 -2.688 4.173
H26 -0.196 3.260 -0.755
H27 -3.619 3.239 -3.837

Bonds of each atom but hydrogen, with their lengths:
C1: O2 2.676, H17 2.061, H18 2.062, H19 2.051
O2: C1 2.676, C3 2.555
C3: O2 2.555, C4 2.646, C16 2.632
C4: C3 2.646, C5 2.602, H20 2.042
C5: C4 2.602, C6 2.650, H21 2.041
C6: C5 2.650, C7 2.796, C15 2.628
C7: C6 2.796, O8 2.299, C9 2.874
O8: C7 2.299
C9: C7 2.874, C10 2.839, H22 2.059, H23 2.059
C10: C9 2.839, O11 2.284, C12 2.898
O11: C10 2.284
C12: C10 2.898, N13 2.538, O14 2.298
N13: C12 2.538, H24 1.897, H25 1.894
O14: C12 2.298
C15: C6 2.628, C16 2.631, H26 2.041
C16: C3 2.632, C15 2.631, H27 2.037

Double bonds: C7=O8, C10=O11, C12=O14
Aromatic bonds: C3:C4, C3:C16, C4:C5, C5:C6, C6:C15, C15:C16

SMILES: COc1ccc(C(=O)CC(=O)C(N)=O)cc1